Bond lengths and angles (computed, isolated molecules, atoms numbered as in the SMILES, hydrogens last)

O=C(Nc1ccccc1)Nc1cc[nH]c1

bond: length (Å)
- O1=C2: 1.217
- C2-N3: 1.371
- N3-C4: 1.401
- C4:C5: 1.396
- C5:C6: 1.391
- C6:C7: 1.389
- C7:C8: 1.391
- C8:C9: 1.386
- C2-N10: 1.381
- N10-C11: 1.410
- C11:C12: 1.426
- C12:C13: 1.372
- C13:N14: 1.370
- N14:C15: 1.365
- C9:C4: 1.398
- C15:C11: 1.376

angle: value (degrees)
- O1-C2-N3: 125.2
- O1-C2-N10: 121.3
- N3-C2-N10: 113.5
- C2-N3-C4: 128.0
- N3-C4-C5: 123.8
- N3-C4-C9: 116.7
- C5-C4-C9: 119.5
- C4-C5-C6: 119.2
- C5-C6-C7: 121.5
- C6-C7-C8: 119.0
- C7-C8-C9: 120.2
- C8-C9-C4: 120.6
- C2-N10-C11: 125.2
- N10-C11-C12: 127.2

O=C(Nc1ccccc1)Nc1ccc(C(F)(F)F)cc1

bond: length (Å)
- O1=C2: 1.215
- C2-N3: 1.383
- N3-C4: 1.412
- C4:C5: 1.394
- C5:C6: 1.389
- C6:C7: 1.391
- C7:C8: 1.390
- C8:C9: 1.390
- C2-N10: 1.373
- N10-C11: 1.398
- C11:C12: 1.400
- C12:C13: 1.382
- C13:C14: 1.392
- C14-C15: 1.496
- C15-F16: 1.336
- C15-F17: 1.340
- C15-F18: 1.343
- C14:C19: 1.388
- C19:C20: 1.390
- C9:C4: 1.396
- C20:C11: 1.395

angle: value (degrees)
- O1-C2-N3: 120.7
- O1-C2-N10: 124.8
- N3-C2-N10: 114.5
- C2-N3-C4: 128.2
- N3-C4-C5: 119.7
- N3-C4-C9: 120.7
- C5-C4-C9: 119.6
- C4-C5-C6: 120.1
- C5-C6-C7: 120.3
- C6-C7-C8: 119.6
- C7-C8-C9: 120.4
- C8-C9-C4: 120.0
- C2-N10-C11: 127.5
- N10-C11-C12: 116.6